# Computed bond dissociation enthalpies of NC1CC1C(F)(F)F (isolated molecules, 298.15 K, ±0.5 kcal/mol)

bond	radicals formed	bond dissociation enthalpy (kcal/mol)
C-N	amino radical ([NH2]) + FC(F)(F)C1[CH]C1	96.8
N-H	[NH]C1CC1C(F)(F)F + hydrogen atom ([H])	97.6
C-H	N[C]1CC1C(F)(F)F + hydrogen atom ([H])	100.0
C-C	NC1[CH]C1 + F[C](F)F	110.7
C-H	NC1[CH]C1C(F)(F)F + hydrogen atom ([H])	111.2
C-H	NC1C[C]1C(F)(F)F + hydrogen atom ([H])	111.3
C-F	NC1CC1[C](F)F + fluorine atom ([F])	126.5